# Geometry (computed, isolated molecules, Å, at the energy minimum)

## CC(=O)O[C@H]1C[C@H]1c1ccco1, C9H10O3

Rotational constants (GHz): 1.339, 0.876, 0.666

22
CC(=O)O[C@H]1C[C@H]1c1ccco1 C9H10O3
C 0.864 -0.932 2.517
C 0.265 0.306 1.925
O -0.784 0.803 2.235
O 1.067 0.807 0.953
C 0.494 1.861 0.218
C 1.002 2.000 -1.168
C -0.392 1.462 -0.935
C -0.650 0.029 -1.139
C -1.600 -0.807 -0.643
C -1.306 -2.108 -1.163
C -0.199 -1.963 -1.930
O 0.216 -0.668 -1.931
H 0.322 -1.203 3.415
H 1.918 -0.779 2.733
H 0.784 -1.733 1.782
H 0.226 2.724 0.808
H 1.102 2.992 -1.579
H 1.742 1.281 -1.483
H -1.223 2.122 -1.137
H -2.394 -0.527 0.026
H -1.844 -3.023 -0.989
H 0.390 -2.644 -2.516

## NC(=O)c1ccccc1C(N)=O, C8H8N2O2

Rotational constants (GHz): 1.095, 1.048, 0.588

20
NC(=O)c1ccccc1C(N)=O C8H8N2O2
N 1.288 0.617 2.363
C 0.927 -0.382 1.523
O 1.382 -1.511 1.631
C -0.127 0.001 0.524
C -1.310 0.518 1.061
C -2.372 0.878 0.244
C -2.246 0.755 -1.134
C -1.065 0.270 -1.676
C -0.001 -0.133 -0.868
C 1.211 -0.610 -1.636
N 1.971 -1.568 -1.073
O 1.435 -0.155 -2.747
H 1.011 1.563 2.188
H 2.002 0.426 3.043
H -1.399 0.616 2.134
H -3.285 1.254 0.682
H -3.060 1.041 -1.784
H -0.933 0.200 -2.745
H 2.777 -1.870 -1.590
H 1.795 -1.911 -0.141

## NCC(CN)CCO, C5H14N2O

Rotational constants (GHz): 2.753, 1.447, 1.202

22
NCC(CN)CCO C5H14N2O
N -0.706 -0.331 -1.738
C -1.399 0.073 -0.509
C -0.457 0.094 0.702
C 0.403 -1.163 0.774
N -0.419 -2.367 0.632
C 0.395 1.364 0.835
C 1.509 1.579 -0.183
O 1.049 1.822 -1.492
H -0.509 -1.323 -1.678
H -1.322 -0.207 -2.531
H -1.798 1.076 -0.659
H -2.237 -0.592 -0.289
H -1.114 0.082 1.580
H 0.983 -1.135 1.703
H 1.122 -1.163 -0.046
H -1.089 -2.422 1.390
H 0.156 -3.195 0.699
H -0.265 2.234 0.805
H 0.859 1.354 1.827
H 2.077 2.460 0.113
H 2.206 0.733 -0.164
H 0.556 1.029 -1.770

## C[C@H]1CNC[C@H]2[C@H]1CCC[C@H]2C(=O)O, C11H19NO2

Rotational constants (GHz): 1.000, 0.564, 0.427

33
C[C@H]1CNC[C@H]2[C@H]1CCC[C@H]2C(=O)O C11H19NO2
C -0.514 2.770 -0.709
C 0.720 1.900 -0.499
C 1.332 2.106 0.886
N 0.453 1.557 1.912
C 0.271 0.115 1.775
C -0.424 -0.143 0.443
C 0.474 0.398 -0.676
C -0.070 -0.040 -2.028
C 0.105 -1.562 -2.184
C 0.151 -2.282 -0.829
C -0.813 -1.625 0.150
C -0.923 -2.409 1.427
O -0.087 -3.148 1.880
O -2.094 -2.175 2.063
H -0.980 2.573 -1.675
H -1.252 2.606 0.073
H -0.237 3.824 -0.684
H 1.473 2.193 -1.237
H 2.325 1.630 0.899
H 1.469 3.170 1.084
H 0.820 1.771 2.829
H -0.342 -0.227 2.609
H 1.223 -0.440 1.804
H -1.347 0.439 0.460
H 1.458 -0.073 -0.555
H 0.436 0.488 -2.838
H -1.127 0.228 -2.093
H -0.711 -1.967 -2.785
H 1.027 -1.775 -2.727
H 1.156 -2.260 -0.408
H -0.101 -3.335 -0.952
H -1.811 -1.616 -0.295
H -2.062 -2.689 2.880